Enthalpies of isomers, computed (isolated molecules, 298.15 K, ±0.19 kcal/mol):

C5H6ClNO:

isomer: ΔH relative to the lowest isomer listed (kcal/mol)
- N#CC[C@H](O)/C=C/Cl: 0.5
- N#CC[C@H](O)/C=C\Cl: 0.0

C11H13FO:

- CC(C)[C@H]1O[C@H]1c1ccc(F)cc1: 0.6
- CC(C)[C@H]1O[C@@H]1c1ccc(F)cc1: 0.0

C6H11F2P:

- CP(C)C/C=C\C(F)F: 1.7
- CP(C)C/C=C/C(F)F: 0.0